**Geometry, computed (isolated molecules, Å, at the energy minimum)**

24
C7H13BO2S
C 2.1616 -0.4857 -0.7861
H 1.8099 -1.6854 0.9602
H 2.2285 -0.6308 -1.8681
O -1.3822 2.7875 0.2057
H -3.4682 2.3458 -0.8527
C -0.2672 -0.2926 -0.6119
C -0.4099 0.3170 1.7403
H 1.0720 1.3813 -1.1587
H 3.1344 -0.1535 -0.4282
H -0.1709 -0.6601 2.1601
H -0.0036 -2.3045 -1.3902
H -0.8805 0.9211 2.5144
H -0.6957 -0.1412 -1.6040
S 1.1242 1.1478 1.2245
H -0.4277 -2.2799 0.3114
H 2.1783 -2.6547 -0.4629
B -1.9389 1.5577 0.0273
C -1.2488 0.1990 0.4668
C 0.1637 -1.7746 -0.4523
C 1.6606 -1.7617 -0.1178
O -3.1507 1.4777 -0.5934
H -2.0321 -0.5510 0.6036
C 1.0479 0.5176 -0.4972
H -0.5050 2.7231 0.6094
SMILES: OB(O)[C@@H]1CS[C@H]2CCC[C@H]21

31
C11H12N4O2S2
H -2.9566 -2.0319 -2.5757
H 0.3074 -0.8624 -0.6295
C 1.4260 0.9430 -0.7466
H -0.8539 0.6075 0.9315
H 2.6852 3.9135 -2.6474
C -2.5720 -1.6041 -0.4390
C 1.4675 2.2164 -0.1701
N 1.8366 0.7322 -1.9991
O -2.5912 -0.5406 2.3453
C 2.3210 3.0600 -2.0919
H 2.6223 1.6338 -3.6801
C 0.1194 0.2062 1.2468
N -0.1634 -0.8919 2.1539
H -3.0996 -0.6731 -0.3016
S -1.6377 -1.5849 2.1793
N 0.9046 1.1949 1.9670
H -1.5455 -4.2241 -2.2686
S -1.1691 -3.6946 0.0741
C -1.7539 -3.4804 -1.5178
H -0.0004 2.9551 1.1618
C 0.9137 -0.2376 0.0271
H 1.7652 -0.8340 0.3658
H 0.5826 -1.5607 2.2880
N 1.9094 3.2784 -0.8446
C -1.8986 -2.2273 0.5776
C 2.2868 1.7944 -2.6645
H 1.6602 3.1306 1.7307
C -2.4900 -2.3350 -1.6520
O -1.5234 -2.6809 3.0805
H 0.4731 1.3468 2.8697
C 0.9745 2.4507 1.2295
SMILES: O=S(=O)(N[C@@H]1Cc2nccnc2CN1)c1cccs1

31
C13H13NO4
C -3.0862 2.7378 -0.8611
H -2.9696 3.4037 1.1246
H -1.0392 1.0523 3.5276
H 0.2558 -0.2560 -2.5132
O 5.1458 -1.8356 -0.1837
C 0.8758 -0.7869 -1.8041
C 1.0848 -2.2631 0.0872
H -3.5966 3.6232 -1.2091
O -1.8868 -1.1840 1.5242
C 3.0262 -1.3421 -0.9421
C -2.0328 1.4435 1.0219
H -1.6853 -1.3735 -1.6632
O -1.8059 0.4652 -0.0162
C -2.7457 2.6128 0.4187
C -1.2214 -1.6925 -0.7328
H 0.5970 1.8730 3.2564
C -1.6907 -0.8080 0.3989
C 2.4659 -2.1459 0.0389
N 4.4870 -1.2099 -1.0011
O 4.9556 -0.4813 -1.8635
C 2.2564 -0.6577 -1.8684
H -2.8679 1.9625 -1.5798
H 0.6238 -2.8746 0.8509
H -2.6464 0.9840 1.7972
C -0.3647 1.5763 2.8642
H 2.7368 -0.0438 -2.6134
C 0.2801 -1.5898 -0.8331
H -0.0275 2.3448 0.9316
C -0.7077 1.8360 1.6049
H -1.5219 -2.7114 -0.5022
H 3.1052 -2.6589 0.7395
SMILES: C=CC(C=C)OC(=O)Cc1ccc([N+](=O)[O-])cc1

32
C8H15N5O3Si
Si 2.3118 -2.2468 1.6119
C -5.0906 4.3346 -1.2777
N 0.2234 0.2161 -1.2686
H 2.9379 -4.1154 0.1492
C 1.2045 -2.0112 3.0878
N 1.5324 -1.2802 0.3550
N -2.2651 2.3743 -2.6141
C 2.3682 -4.0208 1.0731
H 0.6994 -0.7345 0.5146
C 2.0253 -1.2156 -0.8960
H 0.1963 -2.3767 2.8891
H 4.5317 -2.1787 2.6763
O -1.9852 1.6557 -0.5408
H -4.5262 5.0403 -0.6655
C -0.3700 0.9036 -2.1652
H -5.8674 4.8639 -1.8205
H -5.5577 3.6087 -0.6171
N -4.2507 3.6387 -2.2335
C -3.2405 2.8623 -1.7715
N -3.1289 2.4864 -0.5176
O 3.0051 -1.7717 -1.3158
H 4.6050 -1.6185 1.0025
H 1.3658 -4.4134 0.9006
O 1.3270 -0.4228 -1.8102
H 1.1358 -0.9601 3.3709
H 2.8463 -4.6387 1.8348
H -4.0368 4.1056 -3.0965
C -1.5555 1.6604 -1.7973
C 4.0173 -1.5844 1.9196
H -0.0324 0.9506 -3.1934
H 3.9827 -0.5518 2.2679
H 1.5910 -2.5598 3.9477
SMILES: CNc1noc(/C=N/OC(=O)N[Si](C)(C)C)n1